# Computed geometry (gas phase, Å, at the energy minimum)

22
C8H12S2
C 0.614 2.064 -1.387
C 0.171 -1.478 1.138
H 1.415 -0.674 -0.360
H 1.874 3.620 -0.725
C -0.261 -2.658 1.953
C -0.472 1.622 -1.668
H -1.888 0.929 -3.066
H 2.355 2.005 -0.204
C 1.148 -1.540 0.230
H -1.315 -2.878 1.779
H 0.324 -3.542 1.707
H -0.060 0.647 0.908
H 2.617 2.507 -1.875
H 1.689 -2.459 0.051
H -2.581 1.704 -1.637
S -2.042 -0.607 -1.291
H -0.739 -0.007 2.412
C 1.933 2.577 -1.030
H -0.147 -2.453 3.019
S -2.284 -0.239 0.684
C -1.777 1.061 -1.988
C -0.574 -0.202 1.350
SMILES: C=C(C)CSSCC#CC